## Bond strengths (computed, isolated molecules, 298.15 K, ±0.5 kcal/mol)

### CC(C)CNC(=O)CO

bond	radicals formed	bond dissociation enthalpy (kcal/mol)
C-C	methyl radical, [CH3] + C[CH]CNC(=O)CO	89.5
C-C	isopropyl radical, C[CH]C + [CH2]NC(=O)CO	82.7
C-N	[CH2]C(C)C + [NH]C(=O)CO	97.8
C-N	CC(C)C[NH] + O=[C]CO	99.2
C-C	CC(C)CN[C]=O + [CH2]O	86.1
C-O	[CH2]C(=O)NCC(C)C + hydroxyl radical, [OH]	92.2
C-H	[CH2]C(C)CNC(=O)CO + hydrogen atom, [H]	101.8
C-H	C[C](C)CNC(=O)CO + hydrogen atom, [H]	97.5
C-H	CC(C)[CH]NC(=O)CO + hydrogen atom, [H]	94.7
N-H	CC(C)C[N]C(=O)CO + hydrogen atom, [H]	107.7
C-H	CC(C)CNC(=O)[CH]O + hydrogen atom, [H]	85.0
O-H	CC(C)CNC(=O)C[O] + hydrogen atom, [H]	105.4

### CC(C)CNC(=O)COS(=O)(=O)O

bond	radicals formed	bond dissociation enthalpy (kcal/mol)
C-C	methyl radical, [CH3] + C[CH]CNC(=O)COS(=O)(=O)O	89.6
C-C	isopropyl radical, C[CH]C + [CH2]NC(=O)COS(=O)(=O)O	84.1
C-N	[CH2]C(C)C + [NH]C(=O)COS(=O)(=O)O	101.7
C-N	CC(C)C[NH] + O=[C]COS(=O)(=O)O	103.7
C-C	CC(C)CN[C]=O + [CH2]OS(=O)(=O)O	93.6
C-O	[CH2]C(=O)NCC(C)C + [O]S(=O)(=O)O	90.7
O-S	CC(C)CNC(=O)C[O] + O=[S](=O)O	87.2
O-S	CC(C)CNC(=O)CO[S](=O)=O + hydroxyl radical, [OH]	98.4
C-H	[CH2]C(C)CNC(=O)COS(=O)(=O)O + hydrogen atom, [H]	102.2
C-H	C[C](C)CNC(=O)COS(=O)(=O)O + hydrogen atom, [H]	97.4
C-H	CC(C)[CH]NC(=O)COS(=O)(=O)O + hydrogen atom, [H]	96.0
N-H	CC(C)C[N]C(=O)COS(=O)(=O)O + hydrogen atom, [H]	109.9
C-H	CC(C)CNC(=O)[CH]OS(=O)(=O)O + hydrogen atom, [H]	93.1
O-H	CC(C)CNC(=O)COS([O])(=O)=O + hydrogen atom, [H]	114.6

### CC(C)CNC(=O)COS(C)(=O)=O

bond	radicals formed	bond dissociation enthalpy (kcal/mol)
C-C	methyl radical, [CH3] + C[CH]CNC(=O)COS(C)(=O)=O	89.2
C-C	isopropyl radical, C[CH]C + [CH2]NC(=O)COS(C)(=O)=O	82.5
C-N	[CH2]C(C)C + CS(=O)(=O)OCC([NH])=O	99.5
C-N	CC(C)C[NH] + CS(=O)(=O)OC[C]=O	99.9
C-C	CC(C)CN[C]=O + [CH2]OS(C)(=O)=O	88.3
C-O	[CH2]C(=O)NCC(C)C + CS([O])(=O)=O	84.4
O-S	CC(C)CNC(=O)C[O] + C[S](=O)=O	80.0
C-S	CC(C)CNC(=O)CO[S](=O)=O + methyl radical, [CH3]	79.9
C-H	[CH2]C(C)CNC(=O)COS(C)(=O)=O + hydrogen atom, [H]	101.9
C-H	C[C](C)CNC(=O)COS(C)(=O)=O + hydrogen atom, [H]	97.5
C-H	CC(C)[CH]NC(=O)COS(C)(=O)=O + hydrogen atom, [H]	95.9
N-H	CC(C)C[N]C(=O)COS(C)(=O)=O + hydrogen atom, [H]	108.5
C-H	CC(C)CNC(=O)[CH]OS(C)(=O)=O + hydrogen atom, [H]	95.2
C-H	[CH2]S(=O)(=O)OCC(=O)NCC(C)C + hydrogen atom, [H]	104.8

### CC(C)CNC(=O)CS

bond	radicals formed	bond dissociation enthalpy (kcal/mol)
C-C	methyl radical, [CH3] + C[CH]CNC(=O)CS	90.2
C-C	isopropyl radical, C[CH]C + [CH2]NC(=O)CS	82.3
C-N	[CH2]C(C)C + [NH]C(=O)CS	98.7
C-N	CC(C)C[NH] + O=[C]CS	98.4
C-C	CC(C)CN[C]=O + [CH2]S	82.1
C-S	[CH2]C(=O)NCC(C)C + sulfanyl radical, [SH]	71.9
C-H	[CH2]C(C)CNC(=O)CS + hydrogen atom, [H]	101.8
C-H	C[C](C)CNC(=O)CS + hydrogen atom, [H]	98.6
C-H	CC(C)[CH]NC(=O)CS + hydrogen atom, [H]	93.9
N-H	CC(C)C[N]C(=O)CS + hydrogen atom, [H]	108.6
C-H	CC(C)CNC(=O)[CH]S + hydrogen atom, [H]	90.8
S-H	CC(C)CNC(=O)C[S] + hydrogen atom, [H]	86.9

### CC(C)CNC(=O)CS(C)(=O)=O

bond	radicals formed	bond dissociation enthalpy (kcal/mol)
C-C	methyl radical, [CH3] + C[CH]CNC(=O)CS(C)(=O)=O	90.0
C-C	isopropyl radical, C[CH]C + [CH2]NC(=O)CS(C)(=O)=O	82.9
C-N	[CH2]C(C)C + CS(=O)(=O)CC([NH])=O	100.6
C-N	CC(C)C[NH] + CS(=O)(=O)C[C]=O	102.7
C-C	CC(C)CN[C]=O + [CH2]S(C)(=O)=O	92.3
C-S	[CH2]C(=O)NCC(C)C + C[S](=O)=O	70.2
C-S	CC(C)CNC(=O)C[S](=O)=O + methyl radical, [CH3]	74.6
C-H	[CH2]C(C)CNC(=O)CS(C)(=O)=O + hydrogen atom, [H]	101.6
C-H	C[C](C)CNC(=O)CS(C)(=O)=O + hydrogen atom, [H]	98.1
C-H	CC(C)[CH]NC(=O)CS(C)(=O)=O + hydrogen atom, [H]	94.5
N-H	CC(C)C[N]C(=O)CS(C)(=O)=O + hydrogen atom, [H]	111.4
C-H	CC(C)CNC(=O)[CH]S(C)(=O)=O + hydrogen atom, [H]	100.4
C-H	[CH2]S(=O)(=O)CC(=O)NCC(C)C + hydrogen atom, [H]	104.8

### CCC(=O)NC

bond	radicals formed	bond dissociation enthalpy (kcal/mol)
C-C	methyl radical, [CH3] + [CH2]C(=O)NC	86.2
C-C	ethyl radical, [CH2]C + CN[C]=O	87.0
C-N	CC[C]=O + C[NH]	95.7
C-N	CCC([NH])=O + methyl radical, [CH3]	93.9
C-H	[CH2]CC(=O)NC + hydrogen atom, [H]	101.2
C-H	C[CH]C(=O)NC + hydrogen atom, [H]	93.4
N-H	CCC(=O)[N]C + hydrogen atom, [H]	106.6
C-H	[CH2]NC(=O)CC + hydrogen atom, [H]	93.6